Effects of one substituent, calculated (isolated molecules, 298.15 K, from a machine-learned potential, ±2 kJ/mol)

**Bond dissociation enthalpy**

{"substituent": "dimethylamino", "molecule": "CCNS(=O)(=O)c1cccc(N(C)C)c1", "product": "CCNS(=O)(=O)c1c[c]cc(N(C)C)c1 + [H]", "bond_dissociation_enthalpy_kj_per_mol": 470.9}
{"substituent": "methyl", "molecule": "CCNS(=O)(=O)c1cccc(C)c1", "product": "CCNS(=O)(=O)c1c[c]cc(C)c1 + [H]", "bond_dissociation_enthalpy_kj_per_mol": 472.6}
{"substituent": "phenyl", "molecule": "CCNS(=O)(=O)c1cccc(-c2ccccc2)c1", "product": "CCNS(=O)(=O)c1c[c]cc(-c2ccccc2)c1 + [H]", "bond_dissociation_enthalpy_kj_per_mol": 473.0}
{"substituent": "carbamoyl", "molecule": "CCNS(=O)(=O)c1cccc(C(N)=O)c1", "product": "CCNS(=O)(=O)c1c[c]cc(C(N)=O)c1 + [H]", "bond_dissociation_enthalpy_kj_per_mol": 474.2}
{"substituent": "fluoro", "molecule": "CCNS(=O)(=O)c1cccc(F)c1", "product": "CCNS(=O)(=O)c1c[c]cc(F)c1 + [H]", "bond_dissociation_enthalpy_kj_per_mol": 474.7}

**Deprotonation enthalpy**

{"substituent": "carboxy", "molecule": "CS(=O)(=O)c1ccc(C(=O)O)[nH]1", "product": "CS(=O)(=O)c1ccc(C(=O)O)[n-]1", "deprotonation_enthalpy_kj_per_mol": 1347.6}
{"substituent": "acetoxy", "molecule": "CC(=O)Oc1ccc(S(C)(=O)=O)[nH]1", "product": "CC(=O)Oc1ccc(S(C)(=O)=O)[n-]1", "deprotonation_enthalpy_kj_per_mol": 1370.3}
{"substituent": "phenyl", "molecule": "CS(=O)(=O)c1ccc(-c2ccccc2)[nH]1", "product": "CS(=O)(=O)c1ccc(-c2ccccc2)[n-]1", "deprotonation_enthalpy_kj_per_mol": 1388.0}
{"substituent": "tert-butyl", "molecule": "CC(C)(C)c1ccc(S(C)(=O)=O)[nH]1", "product": "CC(C)(C)c1ccc(S(C)(=O)=O)[n-]1", "deprotonation_enthalpy_kj_per_mol": 1409.9}
{"substituent": "ethyl", "molecule": "CCc1ccc(S(C)(=O)=O)[nH]1", "product": "CCc1ccc(S(C)(=O)=O)[n-]1", "deprotonation_enthalpy_kj_per_mol": 1415.4}

**Proton affinity**

{"substituent": "methylthio", "molecule": "CSC(N)C(=O)OCS(C)(=O)=O", "product": "CSC([NH3+])C(=O)OCS(C)(=O)=O", "proton_affinity_kj_per_mol": 901.4}
{"substituent": "formyl", "molecule": "CS(=O)(=O)COC(=O)C(N)C=O", "product": "CS(=O)(=O)COC(=O)C([NH3+])C=O", "proton_affinity_kj_per_mol": 910.3}
{"substituent": "vinyl", "molecule": "C=CC(N)C(=O)OCS(C)(=O)=O", "product": "C=CC([NH3+])C(=O)OCS(C)(=O)=O", "proton_affinity_kj_per_mol": 924.0}
{"substituent": "cyclopropyl", "molecule": "CS(=O)(=O)COC(=O)C(N)C1CC1", "product": "CS(=O)(=O)COC(=O)C([NH3+])C1CC1", "proton_affinity_kj_per_mol": 936.1}
{"substituent": "acetamido", "molecule": "CC(=O)NC(N)C(=O)OCS(C)(=O)=O", "product": "CC(=O)NC([NH3+])C(=O)OCS(C)(=O)=O", "proton_affinity_kj_per_mol": 938.3}